Proton affinities (calculated, gas phase, 298.15 K, ±2 kJ/mol)

CSc1cc(Cl)ccc1S

{"ion_formed": "C[SH+]c1cc(Cl)ccc1S", "atom": "S", "proton_affinity_kj_per_mol": 828}

CSc1cc(F)ccc1C(C)=O

{"ion_formed": "CSc1cc(F)ccc1C(C)=[OH+]", "atom": "O", "proton_affinity_kj_per_mol": 895}

CSc1cc(S)ccc1C(C)C

{"ion_formed": "C[SH+]c1cc(S)ccc1C(C)C", "atom": "S", "proton_affinity_kj_per_mol": 852}
{"ion_formed": "CSc1cc([SH2+])ccc1C(C)C", "atom": "S", "proton_affinity_kj_per_mol": 802}

CSc1ccc(-c2ccccc2)cc1C(=O)O

{"ion_formed": "CSc1ccc(-c2ccccc2)cc1C(O)=[OH+]", "atom": "O", "proton_affinity_kj_per_mol": 894}
{"ion_formed": "C[SH+]c1ccc(-c2ccccc2)cc1C(=O)O", "atom": "S", "proton_affinity_kj_per_mol": 886}